Relaxed molecules: calculated positions (nm); atoms in no particular order

atom x y z
H1 -0.0964 -0.1494 -0.2702
H2 0.0623 -0.2238 -0.2972
H3 -0.0399 -0.2770 -0.1625
N4 -0.0488 -0.0483 -0.0320
H5 0.2476 -0.1832 -0.1318
C6 -0.1182 0.0795 0.1549
H7 0.1446 -0.2294 0.0044
H8 0.1660 0.0054 -0.2910
C9 -0.2611 0.2507 0.4326
H10 -0.2153 0.0321 0.1498
C11 0.0962 0.0355 -0.2129
C12 -0.0904 0.1714 0.2491
H13 0.1449 0.1110 -0.1513
H14 0.0078 0.2171 0.2519
C15 -0.0085 -0.1907 -0.2210
C16 0.1755 -0.1462 -0.0588
C17 0.0547 -0.0861 -0.1302
C18 -0.0198 0.0392 0.0559
H19 -0.3304 0.2825 0.5065
H20 0.0781 0.0878 0.0624
C21 -0.1836 0.2135 0.3477
H22 0.0089 0.0805 -0.2601
H23 0.2258 -0.0724 0.0038

Bonds of each atom but hydrogen, with their lengths:
N4: C17 0.1476, C18 0.1274
C6: H10 0.1082, C12 0.1345, C18 0.1453
C9: H19 0.1062, C21 0.1208
C11: H8 0.1090, H13 0.1089, C17 0.1528, H22 0.1090
C12: C6 0.1345, H14 0.1083, C21 0.1421
C15: H1 0.1089, H2 0.1092, H3 0.1089, C17 0.1522
C16: H5 0.1091, H7 0.1090, C17 0.1527, H23 0.1091
C17: N4 0.1476, C11 0.1528, C15 0.1522, C16 0.1527
C18: N4 0.1274, C6 0.1453, H20 0.1095
C21: C9 0.1208, C12 0.1421

Double bonds: N4=C18, C6=C12
Triple bond: C9#C21

C12=C6 E: C21 and C18 on opposite sides
C18=N4 E: C6 and C17 on opposite sides

SMILES: C#C/C=C/C=N/C(C)(C)C

Atoms in the order of the SMILES: C9, C21, C12, C6, C18, N4, C17, C16, C11, C15

atom x y z
C1 -0.1188 -0.0437 0.1083
C2 0.0028 0.1117 -0.2156
N3 0.0305 0.0020 -0.3059
H4 0.1878 0.0592 0.2090
C5 0.1029 0.0423 0.1440
H6 -0.0793 -0.1398 0.3448
C7 -0.1148 0.0015 -0.0226
C8 0.0294 -0.1169 -0.3140
C9 -0.0025 0.0674 -0.0723
H10 -0.0919 0.1558 -0.2467
H11 -0.2069 -0.0943 0.1455
C12 0.1059 0.0869 0.0126
C13 -0.0095 -0.0240 0.1933
S14 0.0317 -0.2733 -0.3355
H15 0.1943 0.1376 -0.0241
H16 0.0804 0.1865 -0.2301
N17 -0.0157 -0.0639 0.3267
H18 0.0738 -0.0797 0.3699
H19 -0.2000 -0.0155 -0.0873

Bonds of each atom but hydrogen, with their lengths:
C1: C7 0.1385, H11 0.1082, C13 0.1399
C2: N3 0.1448, C9 0.1501, H10 0.1090, H16 0.1088
N3: C2 0.1448, C8 0.1192
C5: H4 0.1083, C12 0.1388, C13 0.1395
C7: C1 0.1385, C9 0.1394, H19 0.1083
C8: N3 0.1192, S14 0.1579
C9: C2 0.1501, C7 0.1394, C12 0.1391
C12: C5 0.1388, C9 0.1391, H15 0.1083
C13: C1 0.1399, C5 0.1395, N17 0.1394
S14: C8 0.1579
N17: H6 0.1007, C13 0.1394, H18 0.1006

Double bonds: N3=C8, C8=S14
Aromatic bonds: C1:C7, C1:C13, C5:C12, C5:C13, C7:C9, C9:C12

SMILES: Nc1ccc(CN=C=S)cc1

Atoms in the order of the SMILES: N17, C13, C1, C7, C9, C2, N3, C8, S14, C12, C5

atom x y z
H1 -0.2265 -0.0849 -0.1165
C2 0.0270 -0.0486 0.0851
C3 -0.1377 -0.0587 -0.0623
O4 0.0959 -0.1502 0.2733
O5 0.0525 0.0477 -0.0068
N6 -0.0512 0.1264 -0.2033
H7 -0.1274 -0.1974 0.1156
N8 0.1241 0.2839 -0.2253
N9 0.0440 0.2064 -0.2085
N10 0.1201 -0.0618 0.1921
C11 -0.0493 0.0394 -0.0957
C12 -0.0868 -0.1168 0.0573
O13 0.2153 0.0146 0.1948

Bonds of each atom but hydrogen, with their lengths:
C2: O5 0.1355, N10 0.1424, C12 0.1356
C3: H1 0.1073, C11 0.1362, C12 0.1424
O4: N10 0.1224
O5: C2 0.1355, C11 0.1354
N6: N9 0.1245, C11 0.1384
N8: N9 0.1127
N9: N6 0.1245, N8 0.1127
N10: C2 0.1424, O4 0.1224, O13 0.1221
C11: C3 0.1362, O5 0.1354, N6 0.1384
C12: C2 0.1356, C3 0.1424, H7 0.1074
O13: N10 0.1221

Double bonds: N6=N9, N8=N9, N10=O13
Aromatic bonds: C2:O5, C2:C12, C3:C11, C3:C12, O5:C11

SMILES: [N-]=[N+]=Nc1ccc([N+](=O)[O-])o1

Atoms in the order of the SMILES: N8, N9, N6, C11, C3, C12, C2, N10, O13, O4, O5

atom x y z
H1 -0.1557 -0.0339 0.0507
N2 0.4929 0.2759 0.1817
O3 -0.2602 0.1401 -0.0767
C4 -0.0598 -0.1554 -0.0999
C5 0.3945 0.2273 0.1448
H6 -0.1776 -0.3626 0.0680
H7 -0.2832 -0.2201 0.0856
C8 -0.0906 -0.0203 -0.0355
C9 0.1760 0.1273 0.1918
C10 0.0362 0.0482 0.0111
H11 -0.3445 -0.3668 0.0089
H12 -0.0057 -0.1397 -0.1931
H13 0.1932 0.1431 0.2973
C14 0.2727 0.1668 0.0993
C15 0.1333 0.0886 -0.0807
S16 -0.2074 -0.2497 -0.1429
H17 0.0030 -0.2147 -0.0334
H18 0.3261 0.1792 -0.1083
O19 -0.1345 0.0777 -0.2515
H20 -0.0165 0.0378 0.2188
C21 0.0586 0.0683 0.1471
H22 -0.2983 0.1959 -0.1457
C23 -0.2567 -0.3039 0.0217
C24 0.2510 0.1476 -0.0373
H25 0.1159 0.0749 -0.1867
C26 -0.1625 0.0684 -0.1350

Bonds of each atom but hydrogen, with their lengths:
N2: C5 0.1158
O3: H22 0.0966, C26 0.1345
C4: C8 0.1528, H12 0.1089, S16 0.1804, H17 0.1090
C5: N2 0.1158, C14 0.1434
C8: H1 0.1089, C4 0.1528, C10 0.1515, C26 0.1515
C9: H13 0.1081, C14 0.1395, C21 0.1388
C10: C8 0.1515, C15 0.1396, C21 0.1393
C14: C5 0.1434, C9 0.1395, C24 0.1396
C15: C10 0.1396, C24 0.1386, H25 0.1083
S16: C4 0.1804, C23 0.1802
O19: C26 0.1202
C21: C9 0.1388, C10 0.1393, H20 0.1082
C23: H6 0.1088, H7 0.1087, H11 0.1088, S16 0.1802
C24: C14 0.1396, C15 0.1386, H18 0.1081
C26: O3 0.1345, C8 0.1515, O19 0.1202

Double bond: O19=C26
Triple bond: N2#C5
Aromatic bonds: C9:C14, C9:C21, C10:C15, C10:C21, C14:C24, C15:C24

C8 [C@H]: H1, C26, C10 anticlockwise seen from C4

SMILES: CSC[C@H](C(=O)O)c1ccc(C#N)cc1

Atoms in the order of the SMILES: C23, S16, C4, C8, C26, O19, O3, C10, C15, C24, C14, C5, N2, C9, C21

atom x y z
H1 0.0361 0.2358 -0.3795
H2 0.0901 -0.0538 -0.3801
H3 0.0987 0.0815 0.3013
C4 -0.0120 -0.0591 -0.0702
H5 -0.2341 0.0492 0.1051
C6 0.0426 0.0187 -0.3144
H7 -0.0265 0.2052 -0.1391
H8 -0.0836 -0.2975 0.1175
H9 -0.0125 -0.1657 -0.0953
H10 0.1972 0.1701 -0.3458
H11 -0.0656 0.0136 -0.3279
H12 -0.2124 -0.2015 0.0445
C13 -0.1819 0.0258 0.1980
C14 -0.1539 -0.2161 0.1352
C15 0.0790 0.0161 -0.1641
H16 -0.2565 -0.0024 0.2723
H17 0.2676 0.0754 0.2508
H18 0.1469 0.2238 -0.1057
H19 -0.2222 -0.2473 0.2141
H20 -0.1151 -0.0251 -0.0850
H21 0.1842 -0.0730 0.2958
C22 0.1725 0.0232 0.2456
H23 -0.1320 0.1166 0.2320
H24 0.1822 -0.0162 -0.1505
C25 0.0736 0.1703 -0.1654
H26 -0.0317 -0.1073 0.2714
C27 0.0232 -0.0443 0.0759
N28 0.1362 0.0067 0.1055
C29 0.0919 0.1651 -0.3186
C30 -0.0819 -0.0881 0.1765

Bonds of each atom but hydrogen, with their lengths:
C4: H9 0.1095, C15 0.1508, H20 0.1096, C27 0.1510
C6: H2 0.1088, H11 0.1092, C15 0.1547, C29 0.1545
C13: H5 0.1091, H16 0.1090, H23 0.1090, C30 0.1531
C14: H8 0.1090, H12 0.1089, H19 0.1089, C30 0.1526
C15: C4 0.1508, C6 0.1547, H24 0.1090, C25 0.1543
C22: H3 0.1093, H17 0.1086, H21 0.1091, N28 0.1457
C25: H7 0.1092, C15 0.1543, H18 0.1086, C29 0.1544
C27: C4 0.1510, N28 0.1275, C30 0.1519
N28: C22 0.1457, C27 0.1275
C29: H1 0.1087, C6 0.1545, H10 0.1089, C25 0.1544
C30: C13 0.1531, C14 0.1526, H26 0.1091, C27 0.1519

Double bond: C27=N28

N28=C27 Z: C22 and C30 on the same side

SMILES: C/N=C(/CC1CCC1)C(C)C

Atoms in the order of the SMILES: C22, N28, C27, C4, C15, C6, C29, C25, C30, C14, C13

atom x y z
H1 -0.0297 0.0312 -0.2181
H2 0.1699 -0.1701 -0.2963
S3 -0.0243 -0.2972 -0.2385
H4 -0.0369 -0.0920 0.2861
O5 0.1890 -0.1148 -0.0493
C6 0.0642 -0.1465 -0.2906
H7 -0.1343 -0.1150 0.0001
H8 0.1595 0.1146 0.0593
H9 0.0826 0.2320 -0.1344
H10 0.0134 0.2140 0.2378
H11 -0.0205 0.2688 -0.0149
H12 -0.2296 -0.0472 0.1320
H13 0.1213 -0.0187 0.2575
C14 0.1076 -0.0303 -0.0834
H15 0.0552 -0.3202 -0.1334
C16 0.0339 -0.0619 0.2086
H17 -0.2056 0.0459 -0.0160
N18 0.0110 0.1934 -0.0741
C19 -0.0741 0.1606 0.2001
H20 -0.1366 0.2304 0.1444
C21 -0.1578 -0.0229 0.0536
C22 0.0677 0.0855 0.0073
H23 -0.1325 0.1273 0.2858
C24 -0.0332 0.0394 0.1161
N25 0.0464 -0.0332 -0.2044
H26 0.0664 -0.1505 0.1548
H27 0.0272 -0.1224 -0.3898

Bonds of each atom but hydrogen, with their lengths:
S3: C6 0.1824, H15 0.1338
O5: C14 0.1222
C6: H2 0.1085, S3 0.1824, N25 0.1435, H27 0.1086
C14: O5 0.1222, C22 0.1524, N25 0.1356
C16: H4 0.1092, H13 0.1091, C24 0.1527, H26 0.1086
N18: H9 0.1013, H11 0.1009, C22 0.1466
C19: H10 0.1092, H20 0.1090, H23 0.1089, C24 0.1530
C21: H7 0.1091, H12 0.1091, H17 0.1089, C24 0.1527
C22: H8 0.1094, C14 0.1524, N18 0.1466, C24 0.1554
C24: C16 0.1527, C19 0.1530, C21 0.1527, C22 0.1554
N25: H1 0.1006, C6 0.1435, C14 0.1356

Double bond: O5=C14

C22 [C@H]: H8, N18, C14 anticlockwise seen from C24

SMILES: CC(C)(C)[C@H](N)C(=O)NCS

Atoms in the order of the SMILES: C21, C24, C16, C19, C22, N18, C14, O5, N25, C6, S3

atom x y z
C1 0.0221 0.1058 -0.0481
H2 0.0000 0.1978 0.0041
C3 -0.0428 -0.0212 -0.0173
H4 0.0395 -0.0327 0.1879
H5 -0.0627 -0.0852 -0.1022
O6 0.1401 0.0010 -0.2060
C7 -0.0245 -0.0815 0.1157
O8 -0.1438 -0.0112 0.0831
O9 0.1068 0.1161 -0.1415
H10 -0.0347 -0.1889 0.1241

Bonds of each atom but hydrogen, with their lengths:
C1: H2 0.1081, C3 0.1459, O9 0.1265
C3: C1 0.1459, H5 0.1082, C7 0.1472, O8 0.1428
O6: O9 0.1361
C7: C3 0.1472, H4 0.1081, O8 0.1423, H10 0.1082
O8: C3 0.1428, C7 0.1423
O9: C1 0.1265, O6 0.1361

Double bond: C1=O9

O9=C1 Z: O6 and C3 on the same side

SMILES: [O-]/[O+]=C\[C@H]1CO1

Atoms in the order of the SMILES: O6, O9, C1, C3, C7, O8

atom x y z
H1 0.0909 0.2696 -0.2084
H2 0.0578 0.0826 -0.5144
H3 -0.2013 -0.1947 0.4111
C4 0.0761 0.0819 -0.3119
O5 -0.0750 0.1774 0.2297
C6 0.0482 -0.1120 -0.1709
H7 0.0957 -0.0823 0.2789
H8 0.0582 -0.1198 -0.3845
C9 0.0660 -0.0131 0.2005
O10 -0.0002 -0.2113 0.0869
H11 -0.0986 -0.2173 0.2862
H12 0.0717 0.2348 -0.4457
N13 -0.1266 -0.1519 0.3584
N14 0.0931 0.1370 -0.4376
H15 -0.2435 -0.0420 0.2145
C16 0.0692 0.1062 -0.0716
C17 -0.0612 0.0579 0.2436
H18 -0.2254 0.0323 0.3727
C19 0.0604 -0.0567 -0.2967
C20 0.0798 0.1624 -0.1977
C21 0.0531 -0.0318 -0.0564
C22 0.0375 -0.0956 0.0757
C23 -0.1739 -0.0279 0.2983
H24 0.1428 0.0616 0.1834
H25 0.0700 0.1713 0.0147
H26 0.0347 -0.2186 -0.1587

Bonds of each atom but hydrogen, with their lengths:
C4: N14 0.1383, C19 0.1403, C20 0.1398
O5: C17 0.1211
C6: C19 0.1380, C21 0.1399, H26 0.1081
C9: H7 0.1087, C17 0.1519, C22 0.1523, H24 0.1085
O10: C22 0.1222
N13: H3 0.1009, H11 0.1014, C23 0.1457
N14: H2 0.1005, C4 0.1383, H12 0.1004
C16: C20 0.1385, C21 0.1398, H25 0.1081
C17: O5 0.1211, C9 0.1519, C23 0.1518
C19: C4 0.1403, C6 0.1380, H8 0.1081
C20: H1 0.1083, C4 0.1398, C16 0.1385
C21: C6 0.1399, C16 0.1398, C22 0.1475
C22: C9 0.1523, O10 0.1222, C21 0.1475
C23: N13 0.1457, H15 0.1098, C17 0.1518, H18 0.1087

Double bonds: O5=C17, O10=C22
Aromatic bonds: C4:C19, C4:C20, C6:C19, C6:C21, C16:C20, C16:C21

SMILES: NCC(=O)CC(=O)c1ccc(N)cc1

Atoms in the order of the SMILES: N13, C23, C17, O5, C9, C22, O10, C21, C16, C20, C4, N14, C19, C6